**Geometry (calculated, gas phase, Å, at the energy minimum)**

25
C10H12FNS
C 0.286 -2.263 0.314
H -0.561 -2.712 0.816
S 0.469 2.883 2.137
N -1.015 1.183 -0.078
C -0.764 -0.017 0.720
C -1.193 2.936 1.593
H -0.480 0.307 1.722
C -1.635 0.864 -1.355
H 0.912 2.164 1.096
C 0.331 -0.881 0.145
H -1.806 3.661 2.107
C 2.456 -1.121 -0.995
C 1.312 -3.080 -0.151
H -1.726 1.770 -1.950
F 3.376 -3.266 -1.254
H -2.760 2.347 0.341
C 1.422 -0.323 -0.518
H -1.680 -0.616 0.822
H 1.452 0.746 -0.680
C 2.381 -2.487 -0.796
H -1.010 0.157 -1.896
H -2.632 0.421 -1.229
C -1.726 2.180 0.626
H 3.305 -0.701 -1.513
H 1.287 -4.152 -0.025

Structure: CN(/C=C\S)Cc1ccc(F)cc1

28
C10H13NO3S
H -1.337 2.537 -2.224
O 3.648 2.113 -2.374
N -0.635 -0.451 1.194
C 1.084 0.227 -0.313
H -3.652 -0.626 3.891
H 2.552 0.153 -4.027
C -3.284 -1.601 3.581
H 0.104 -0.970 1.636
C -1.898 -1.485 2.977
O -2.871 -0.014 1.340
C -1.881 -0.575 1.763
C 0.676 1.823 -2.094
H -3.988 -1.999 2.855
H -1.522 -2.465 2.675
H 1.056 2.423 -2.908
C -0.252 0.312 0.083
C 3.163 -0.279 -3.239
H 4.192 -0.393 -3.573
C -0.652 1.888 -1.698
C 1.528 0.978 -1.390
O 3.933 0.194 -0.810
H -1.186 -1.092 3.707
H 2.762 -1.230 -2.902
H -2.157 1.205 -0.319
C -1.127 1.143 -0.622
H 1.790 -0.399 0.219
S 3.220 0.841 -1.873
H -3.265 -2.259 4.447

Structure: CCC(=O)Nc1cccc(S(C)(=O)=O)c1

25
C10H12F2O
H 2.477 -1.811 -1.143
C -0.935 0.356 -0.294
C 3.821 -0.228 -1.392
F 4.745 -2.385 -1.560
C -2.149 -0.164 -0.063
H -2.065 1.012 2.661
F 6.033 -0.757 -0.863
H -3.426 2.120 2.739
C -3.147 1.067 2.785
H -3.438 0.653 3.745
H -2.279 -1.241 -0.084
C -3.368 0.646 0.256
H 0.107 -1.522 -0.600
H -0.804 1.434 -0.275
H 3.995 0.841 -1.393
C -3.831 0.323 1.670
H 5.384 -0.917 -2.726
C 0.234 -0.444 -0.585
C 1.451 0.076 -0.835
H -3.141 1.709 0.166
O -4.683 -0.513 1.872
H 1.583 1.153 -0.821
H -4.184 0.389 -0.418
C 2.611 -0.736 -1.132
C 5.010 -1.063 -1.712

Structure: CC(=O)C/C=C/C=C/C=C/C(F)F